Electron affinities of radicals (calculated, isolated molecules, 298.15 K, ±1.9 kJ/mol)

radical            anion               electron affinity (kJ/mol)
COC(=O)[CH]CC=O    COC(=O)[CH-]CC=O    199
COC(=O)C[CH]C=O    COC(=O)C[CH-]C=O    189
[NH]C1CC(S)OC1=O   [NH-]C1CC(S)OC1=O   167
N[C]1CC(S)OC1=O    N[C-]1CC(S)OC1=O    140
NC1CC([S])OC1=O    NC1CC([S-])OC1=O    283
COC1=C[N]C(F)=N1   COc1c[n-]c(F)n1     220
[NH]C(N)C(=O)OCCl  [NH-]C(N)C(=O)OCCl  168
N[C](N)C(=O)OCCl   N[C-](N)C(=O)OCCl   112
CN(C)C(C[O])CO     CN(C)C(C[O-])CO     238